Electron affinities of radicals (calculated, gas phase, 298.15 K, ±0.02 eV)

radical: anion; electron affinity (eV)
[O]c1c[nH]c2cc(Cc3ccccc3)ccc12: [O-]c1c[nH]c2cc(Cc3ccccc3)ccc12; 1.602
[O]c1c[nH]c2cc(F)ccc12: [O-]c1c[nH]c2cc(F)ccc12; 1.704
Oc1ccc2c([S])c[nH]c2c1: Oc1ccc2c([S-])c[nH]c2c1; 1.934
[O]c1c[nH]c2cc(C(F)(F)F)ccc12: [O-]c1c[nH]c2cc(C(F)(F)F)ccc12; 1.957
[O]c1ccc2cc[nH]c2c1: [O-]c1ccc2cc[nH]c2c1; 1.967
[O]c1ccc2c(Cc3ccccc3)c[nH]c2c1: [O-]c1ccc2c(Cc3ccccc3)c[nH]c2c1; 2.046
[O]c1ccc2c(-c3ccccc3)c[nH]c2c1: [O-]c1ccc2c(-c3ccccc3)c[nH]c2c1; 2.124
[O]c1ccc2c(F)c[nH]c2c1: [O-]c1ccc2c(F)c[nH]c2c1; 2.167
OC1=C[N]c2cc(Cc3ccccc3)ccc21: Oc1c[n-]c2cc(Cc3ccccc3)ccc12; 2.177
[O]c1ccc2c(S)c[nH]c2c1: [O-]c1ccc2c(S)c[nH]c2c1; 2.183
OC1=C[N]c2cc(F)ccc21: Oc1c[n-]c2cc(F)ccc12; 2.239
Oc1ccc2c(c1)[N]C=C2: Oc1ccc2cc[n-]c2c1; 2.348
Oc1ccc2c(c1)[N]C=C2F: Oc1ccc2c(F)c[n-]c2c1; 2.367
Oc1ccc2c(c1)[N]C=C2Cc1ccccc1: Oc1ccc2c(Cc3ccccc3)c[n-]c2c1; 2.400
Oc1ccc2c(c1)[N]C=C2S: Oc1ccc2c(S)c[n-]c2c1; 2.467
Oc1ccc2c(c1)[N]C=C2c1ccccc1: Oc1ccc2c(-c3ccccc3)c[n-]c2c1; 2.475
OC1=C[N]c2cc(C(F)(F)F)ccc21: Oc1c[n-]c2cc(C(F)(F)F)ccc12; 2.571